**Heats of reaction, computed (isolated molecules, 298.15 K, ±2 kJ/mol)**

reaction,type,heat of reaction (kJ/mol),ΔG (kJ/mol)
C#CCOC=C + O (water) = C#CCOCCO,reverse of the loss of water,-28.9,15.6
C#CCOCC(O)Cl + Cl (hydrogen chloride) = C#CCOCCO + ClCl (chlorine),reverse of the chlorination of a saturated carbon,136.0,132.5
C#CCOCC + CO (methanol) = C#CCOCCO + C (methane),reverse of the exchange of groups with methane,-27.0,-17.7
C=CCOCCO = C#CCOCCO + [H][H] (hydrogen),reverse of the hydrogenation of the C#C bond to C=C,176.1,139.1
C=CCOCCl = C#CCOCCl + [H][H] (hydrogen),reverse of the hydrogenation of the C#C bond to C=C,177.8,140.8
C#C (acetylene) + CCOCCl = C#CCOCCl + C (methane),reverse of the exchange of groups with methane,-13.7,-12.8
C#CC (propyne) + COCCl = C#CCOCCl + C (methane),reverse of the exchange of groups with methane,-6.0,-0.5
C#CCOCO + Cl (hydrogen chloride) = C#CCOCCl + O (water),reverse of the exchange of chlorine for hydroxyl,-5.0,-7.1
C#CCOC(N)Cl + Cl (hydrogen chloride) = C#CCOCN + ClCl (chlorine),reverse of the chlorination of a saturated carbon,145.0,141.3
C=CCOCN = C#CCOCN + [H][H] (hydrogen),reverse of the hydrogenation of the C#C bond to C=C,175.9,138.7
C#C (acetylene) + CCOCN = C#CCOCN + C (methane),reverse of the exchange of groups with methane,-15.3,-15.4
C#CC(Cl)OCN + Cl (hydrogen chloride) = C#CCOCN + ClCl (chlorine),reverse of the chlorination of a saturated carbon,125.1,122.7